## Geometry (computed, gas phase, Å, at the energy minimum)

### NS(=O)(=O)[C@@H]1CC[C@@H]1NC(=O)[C@H]1CCCc2ccccc21, C15H20N2O3S

41
C15H20N2O3S
N -0.484 3.097 -2.670
S -0.265 1.989 -1.491
O -1.447 1.192 -1.474
O 1.022 1.410 -1.722
C -0.185 2.873 0.042
C 1.046 3.801 0.164
C 1.774 2.712 0.984
C 0.420 2.015 1.205
N 0.368 0.591 1.148
C -0.448 -0.130 1.965
O -1.107 0.384 2.853
C -0.496 -1.643 1.721
C -1.962 -2.053 1.570
C -2.497 -1.539 0.241
C -1.750 -2.168 -0.930
C -0.260 -2.290 -0.714
C 0.556 -2.650 -1.790
C 1.923 -2.823 -1.637
C 2.504 -2.648 -0.383
C 1.705 -2.287 0.691
C 0.328 -2.097 0.541
H 0.295 3.720 -2.817
H -1.387 3.546 -2.653
H -1.174 3.294 0.207
H 1.522 4.109 -0.764
H 0.804 4.684 0.750
H 2.422 2.112 0.350
H 2.311 3.025 1.875
H -0.055 2.316 2.137
H 0.830 0.119 0.386
H -0.089 -2.085 2.633
H -2.529 -1.647 2.405
H -2.029 -3.143 1.608
H -3.563 -1.750 0.150
H -2.385 -0.454 0.201
H -1.930 -1.594 -1.840
H -2.140 -3.175 -1.109
H 0.103 -2.788 -2.764
H 2.533 -3.094 -2.487
H 3.567 -2.789 -0.248
H 2.149 -2.142 1.669

Rotational constants (GHz): 0.416, 0.249, 0.227

### NS(=O)(=O)[C@@H]1CC[C@H]1NC(=O)[C@@H]1CCCc2ccccc21, C15H20N2O3S

41
C15H20N2O3S
N 1.844 1.454 0.952
S 1.175 2.579 1.911
O 1.475 2.211 3.257
O 1.538 3.855 1.384
C -0.582 2.418 1.729
C -1.468 3.099 2.794
C -2.397 1.864 2.733
C -1.229 1.070 2.126
N -1.525 0.124 1.085
C -0.640 -0.836 0.710
O 0.365 -1.080 1.363
C -0.947 -1.527 -0.612
C -0.813 -3.048 -0.503
C 0.640 -3.504 -0.534
C 1.286 -3.086 -1.845
C 1.074 -1.627 -2.162
C 1.955 -0.973 -3.029
C 1.780 0.358 -3.375
C 0.693 1.063 -2.865
C -0.188 0.424 -2.006
C -0.005 -0.912 -1.636
H 1.745 1.645 -0.035
H 1.605 0.500 1.212
H -0.843 2.712 0.711
H -1.887 4.066 2.537
H -0.940 3.159 3.743
H -3.191 2.008 1.999
H -2.825 1.492 3.660
H -0.630 0.577 2.890
H -2.298 0.322 0.474
H -1.973 -1.282 -0.897
H -1.305 -3.388 0.409
H -1.347 -3.497 -1.345
H 1.174 -3.061 0.304
H 0.687 -4.588 -0.427
H 0.863 -3.679 -2.663
H 2.356 -3.298 -1.833
H 2.796 -1.525 -3.429
H 2.481 0.843 -4.039
H 0.534 2.097 -3.137
H -1.034 0.973 -1.610

Rotational constants (GHz): 0.479, 0.208, 0.177